Isomers, calculated (isolated molecules, 298.15 K)

C7H11N6O2P (±0.7 kcal/mol):

isomer,ΔH relative to the lowest isomer listed (kcal/mol)
CP(C)O/N=C/c1nnc(N)c(C(N)=O)n1,0.0
CC[P@@](C)c1nnn([C@H](C#N)O/C=N/O)n1,66.0

C8H9NO (±0.2 kcal/mol):

isomer,ΔH relative to the lowest isomer listed (kcal/mol)
N#C[C@@H](C=O)/C=C/C1CC1,0.0
N#C[C@@H](C=O)/C=C\C1CC1,0.9

C7H11N (±0.4 kcal/mol):

isomer,ΔH relative to the lowest isomer listed (kcal/mol)
C#C[C@@H]1CCCNC1,0.0
C#CC[C@@H]1CN[C@H]1C,19.9
C#CC1(NC)CCC1,22.4

C13H12O2 (±0.7 kcal/mol):

isomer,ΔH relative to the lowest isomer listed (kcal/mol)
CC#C[C@@H]1COC(=O)[C@H]1c1ccccc1,0.0
C#CC[C@@H]1COC(=O)[C@H]1c1ccccc1,2.3
C1=C(c2ccco2)[C@@H](c2ccco2)CC1,5.5
O=C[C@H]1C=C[C@H](Oc2ccccc2)C=C1,7.9
C#CCC(=C=O)Cc1ccc(OC)cc1,42.3
C#C/C=C/OCC(=C)Oc1ccccc1,53.3

C7H13NO2 (±0.5 kcal/mol):

isomer,ΔH relative to the lowest isomer listed (kcal/mol)
CC(=O)O[C@@H]1CCN(C)C1,0.0
CC(=O)NC/C=C/CCO,3.7
C=C(C)[C@@H](N)CC(=O)OC,5.6

C17H28OS2 (±0.3 kcal/mol):

isomer,ΔH relative to the lowest isomer listed (kcal/mol)
C1CC[C@@H](COC2CC2)[C@@H]2[C@H](C1)CC[C@@H]1SCSC[C@@H]21,0.0
C1CC[C@@H](COC2CC2)[C@@H]2[C@@H](C1)CC[C@H]1SCSC[C@@H]21,2.8
C1CC[C@@H](COC2CC2)[C@@H]2[C@@H](C1)CC[C@@H]1SCSC[C@H]21,4.5
C1CC[C@@H](COC2CC2)[C@@H]2[C@H](C1)CC[C@H]1SCSC[C@@H]21,5.0